Effects of one substituent (calculated, isolated molecules)

**Length of the C-C bond**

substituent: molecule, length of the C-C bond (Å)
nitro: O=[N+]([O-])C(=S)Cc1ccc([N+](=O)[O-])cc1, 1.500
H: O=[N+]([O-])c1ccc(CC=S)cc1, 1.502
acetyl: CC(=O)C(=S)Cc1ccc([N+](=O)[O-])cc1, 1.506
chloromethyl: O=[N+]([O-])c1ccc(CC(=S)CCl)cc1, 1.509
propynyl: CC#CC(=S)Cc1ccc([N+](=O)[O-])cc1, 1.516
amino: NC(=S)Cc1ccc([N+](=O)[O-])cc1, 1.520

**Length of the C-N bond**

substituent: molecule, length of the C-N bond (Å)
fluoro: CNS(=O)(=O)c1cccc(F)c1, 1.458
aminomethyl: CNS(=O)(=O)c1cccc(CN)c1, 1.458
ethyl: CCc1cccc(S(=O)(=O)NC)c1, 1.459
H: CNS(=O)(=O)c1ccccc1, 1.459
formyl: CNS(=O)(=O)c1cccc(C=O)c1, 1.459
dimethylamino: CNS(=O)(=O)c1cccc(N(C)C)c1, 1.459
phenyl: CNS(=O)(=O)c1cccc(-c2ccccc2)c1, 1.459
carbamoyl: CNS(=O)(=O)c1cccc(C(N)=O)c1, 1.459

**Length of the C=O bond**

substituent: molecule, length of the C=O bond (Å)
chloro: O=C(O)CC(=O)Nc1cccc(Cl)c1, 1.216
nitro: O=C(O)CC(=O)Nc1cccc([N+](=O)[O-])c1, 1.216
cyclopropyl: O=C(O)CC(=O)Nc1cccc(C2CC2)c1, 1.216
hydroxymethyl: O=C(O)CC(=O)Nc1cccc(CO)c1, 1.217
methoxycarbonyl: COC(=O)c1cccc(NC(=O)CC(=O)O)c1, 1.217
aminomethyl: NCc1cccc(NC(=O)CC(=O)O)c1, 1.217
isopropyl: CC(C)c1cccc(NC(=O)CC(=O)O)c1, 1.218
hydroxy: O=C(O)CC(=O)Nc1cccc(O)c1, 1.218